Calculated electron affinities of radicals (gas phase, 298.15 K, machine-learned potential, ±2 kJ/mol)

| radical | anion | electron affinity (kJ/mol) |
| --- | --- | --- |
| [NH]Cc1csc(C2CC2)n1 | [NH-]Cc1csc(C2CC2)n1 | 98 |
| CSS[CH]C(N)=O | CSS[CH-]C(N)=O | 227 |
| CSSCC([NH])=O | CSSCC([NH-])=O | 313 |
| C=CC=C(C(=O)[S])c1ccc(F)cc1 | C=CC=C(C(=O)[S-])c1ccc(F)cc1 | 302 |
| CC(C)(C)c1cscc1[O] | CC(C)(C)c1cscc1[O-] | 201 |
| [CH2]C(=O)Nc1cc(C(F)(F)F)no1 | [CH2-]C(=O)Nc1cc(C(F)(F)F)no1 | 248 |
| CC(=O)[N]c1cc(C(F)(F)F)no1 | CC(=O)[N-]c1cc(C(F)(F)F)no1 | 343 |
| CP(C)[N]C(=O)O | CP(C)[N-]C(=O)O | 243 |
| CP(C)NC([O])=O | CP(C)NC(=O)[O-] | 350 |
| [C]#Cc1cccnc1-c1ccc(N)cc1 | [C-]#Cc1cccnc1-c1ccc(N)cc1 | 325 |
| C#Cc1cccnc1-c1ccc([NH])cc1 | C#Cc1cccnc1-c1ccc([NH-])cc1 | 200 |
| [O]CCc1cn[nH]n1 | [O-]CCc1cn[nH]n1 | 212 |
| OCCC1=N[N]N=C1 | OCCc1cn[n-]n1 | 351 |
| N#CN1CC[C](C(N)=O)CC1 | N#CN1CC[C-](C(N)=O)CC1 | 186 |
| N#CN1CCC(C([NH])=O)CC1 | N#CN1CCC(C([NH-])=O)CC1 | 327 |